## Isomers, calculated (gas phase, 298.15 K)

### C12H11N7O2S (±0.014 eV)

isomer: relative enthalpy (eV)
O=C(Nc1cn[nH]n1)[C@@H]1C[N@@]1COc1ccc2nnsc2c1: 0.000
O=C(Nc1cn[nH]n1)[C@@H]1C[N@]1COc1ccc2nnsc2c1: 0.239

### C2H6BrN (±0.009 eV)

C[C@@H](N)Br: 0.000
NCCBr: 0.305
CNCBr: 0.396

### C6H2F6N2 (±0.03 eV)

Fc1cnc(C(F)F)nc1C(F)(F)F: 0.000
FC(F)(F)c1ccc(C(F)(F)F)nn1: 0.282

### C8H15P (±0.008 eV)

C=C(/C=C/CC)P(C)C: 0.000
C=C(/C=C\CC)P(C)C: 0.115

### C9H11N (±0.02 eV)

c1cc2c(cn1)CCCC2: 0.000
C=Cc1ccnc(CC)c1: 0.670
C=CCNc1ccccc1: 0.989
C=C[C@@H]1CCC=C[C@@H]1C#N: 1.373

### C14H27FN2OS (±0.013 eV)

C[C@@H]1[C@@H]2CCCS[C@@]([C@H](C)NO)(N(C)C)[C@H]2C[C@H]1F: 0.000
C[C@@H]1[C@@H]2CCCS[C@]([C@H](C)NO)(N(C)C)[C@H]2C[C@H]1F: 0.132
C[C@@H]1[C@H]2CCCS[C@@]([C@@H](C)NO)(N(C)C)[C@H]2C[C@H]1F: 0.167
C[C@@H]1[C@@H]2CCCS[C@]([C@@H](C)NO)(N(C)C)[C@@H]2C[C@@H]1F: 0.203

### C16H29N3O (±0.013 eV)

O=C(C[C@@H]1CCCNC1)[C@@H]1CCC[C@@H]2NCNC[C@H]2C1: 0.000
O=C(C[C@@H]1CCCNC1)[C@@H]1CCC[C@H]2NCNC[C@@H]2C1: 0.176
O=C(C[C@@H]1CCCNC1)[C@@H]1CCC[C@H]2NCNC[C@H]2C1: 0.224
O=C(C[C@@H]1CCCNC1)[C@@H]1CCC[C@@H]2NCNC[C@@H]2C1: 0.387

### C11H6F3N3 (±0.03 eV)

N#Cc1ccc(-c2cc(C(F)(F)F)[nH]n2)cc1: 0.000
N#Cc1cc(-c2ccc(C(F)(F)F)cc2)[nH]n1: 0.015
N#C/C(=C\C(F)(F)F)c1[nH]nc2ccccc12: 0.726
FC(F)(F)c1ccc(C#Cn2cccn2)cn1: 2.244